**Tautomeric equilibria (calculated, isolated molecules, 298.15 K, machine-learned potential, ±2 kJ/mol)**

tautomer A	tautomer B	ΔH (A to B) (kJ/mol)	ΔG (A to B) (kJ/mol)	B at equilibrium (%)
CC(=O)OCC(=O)N(C)Cc1ccccc1	C=C(O)OCC(=O)N(C)Cc1ccccc1	109.9	112.3	<1
CC(=O)OCC(=O)N(C)Cc1ccccc1	C=C(O)OC=C(O)N(C)Cc1ccccc1	206.2	208.1	<1
CC(=O)OCC(=O)N(C)Cc1ccccc1	CC(=O)OC=C(O)N(C)Cc1ccccc1	99.5	99.4	<1
CC(=O)OCN(C)C(=O)CC#N	CC(=O)OCN(C)C(O)=CC#N	55.2	57.1	<1
CC(=O)OCN(C)C(=O)CC#N	C=C(O)OCN(C)C(O)=CC#N	167.5	170.8	<1
CC(=O)OCN(C)C(=O)CC#N	C=C(O)OCN(C)C(=O)CC#N	116.9	116.4	<1
CC(=O)OCN(C)C(=O)CC(C)C	CC(=O)OCN(C)C(O)=CC(C)C	85.9	90.0	<1
CC(=O)OCN(C)C(=O)CC(C)C	C=C(O)OCN(C)C(=O)CC(C)C	109.6	110.7	<1
CC(=O)OCN(C)C(=O)CC(C)C	C=C(O)OCN(C)C(O)=CC(C)C	214.3	216.8	<1
CC(=O)OCN(C)C(=O)CC(N)=O	CC(=O)OCN(C)C(O)=CC(N)=O	24.4	28.8	<1
CC(=O)OCN(C)C(=O)CC(N)=O	CC(=O)OCN(C)C(=O)CC(=N)O	52.8	56.2	<1
CC(=O)OCN(C)C(=O)CC(N)=O	C=C(O)OCN(C)C(O)=CC(=N)O	194.9	204.5	<1
CC(=O)OCN(C)C(=O)CC(N)=O	C=C(O)OCN(C)C(=O)CC(=N)O	158.6	167.4	<1